# Acidities, computed (isolated molecules, 298.15 K, from a machine-learned potential, ±0.5 kcal/mol)

## N#CCOC(=O)C(O)C#N

| ion formed | atom | deprotonation enthalpy (kcal/mol) |
| --- | --- | --- |
| N#CCOC(=O)[C-](O)C#N | C | 329.4 |
| N#CCOC(=O)C([O-])C#N | O | 338.6 |
| N#C[CH-]OC(=O)C(O)C#N | C | 349.7 |

## N#CCOC(=O)C(O)C(=O)O

| ion formed | atom | deprotonation enthalpy (kcal/mol) |
| --- | --- | --- |
| N#CCOC(=O)C(O)C(=O)[O-] | O | 320.1 |
| N#CCOC(=O)[C-](O)C(=O)O | C | 324.5 |
| N#C[CH-]OC(=O)C(O)C(=O)O | C | 350.6 |

## N#CCOC(=O)C(O)C(F)(F)F

| ion formed | atom | deprotonation enthalpy (kcal/mol) |
| --- | --- | --- |
| N#CCOC(=O)C([O-])C(F)(F)F | O | 342.6 |
| N#CCOC(=O)[C-](O)C(F)(F)F | C | 342.9 |
| N#C[CH-]OC(=O)C(O)C(F)(F)F | C | 352.1 |

## N#CCOC(=O)C(O)CN

| ion formed | atom | deprotonation enthalpy (kcal/mol) |
| --- | --- | --- |
| N#C[CH-]OC(=O)C(O)CN | C | 356.8 |
| N#CCOC(=O)C([O-])CN | O | 357.3 |
| N#CCOC(=O)[C-](O)CN | C | 358.3 |

## N#CCOC(=O)C(O)Cc1ccccc1

| ion formed | atom | deprotonation enthalpy (kcal/mol) |
| --- | --- | --- |
| N#CCOC(=O)[C-](O)Cc1ccccc1 | C | 355.2 |
| N#C[CH-]OC(=O)C(O)Cc1ccccc1 | C | 356.5 |
| N#CCOC(=O)C([O-])Cc1ccccc1 | O | 357.0 |

## N#CCOC(=O)C(O)Cl

| ion formed | atom | deprotonation enthalpy (kcal/mol) |
| --- | --- | --- |
| N#C[CH-]OC(=O)C(O)Cl | C | 353.5 |
| N#CCOC(=O)[C-](O)Cl | C | 355.9 |

## N#CCOC(=O)C(O)F

| ion formed | atom | deprotonation enthalpy (kcal/mol) |
| --- | --- | --- |
| N#CCOC(=O)C([O-])F | O | 339.8 |
| N#C[CH-]OC(=O)C(O)F | C | 353.7 |
| N#CCOC(=O)[C-](O)F | C | 362.9 |

## N#CCOC(=O)C(O)O

| ion formed | atom | deprotonation enthalpy (kcal/mol) |
| --- | --- | --- |
| N#CCOC(=O)C([O-])O | O | 345.8 |
| N#C[CH-]OC(=O)C(O)O | C | 356.2 |
| N#CCOC(=O)[C-](O)O | C | 362.6 |

## N#CCOC(=O)C(O)[N+](=O)[O-]

| ion formed | atom | deprotonation enthalpy (kcal/mol) |
| --- | --- | --- |
| N#CCOC(=O)[C-](O)[N+](=O)[O-] | C | 327.0 |
| N#CCOC(=O)C([O-])[N+](=O)[O-] | O | 332.2 |
| N#C[CH-]OC(=O)C(O)[N+](=O)[O-] | C | 350.6 |

## NC(=O)C(O)C(=O)OCBr

| ion formed | atom | deprotonation enthalpy (kcal/mol) |
| --- | --- | --- |
| NC(=O)[C-](O)C(=O)OCBr | C | 335.3 |
| [NH-]C(=O)C(O)C(=O)OCBr | N | 344.6 |
| NC(=O)C([O-])C(=O)OCBr | O | 349.1 |

## NC(=O)C(O)C(=O)OCC(=O)O

| ion formed | atom | deprotonation enthalpy (kcal/mol) |
| --- | --- | --- |
| NC(=O)C(O)C(=O)OCC(=O)[O-] | O | 320.0 |
| [NH-]C(=O)C(O)C(=O)OCC(=O)O | N | 329.1 |
| NC(=O)[C-](O)C(=O)OCC(=O)O | C | 333.1 |
| NC(=O)C([O-])C(=O)OCC(=O)O | O | 347.1 |
| NC(=O)C(O)C(=O)O[CH-]C(=O)O | C | 347.8 |

## NC(=O)C(O)C(=O)OCC(F)(F)F

| ion formed | atom | deprotonation enthalpy (kcal/mol) |
| --- | --- | --- |
| NC(=O)[C-](O)C(=O)OCC(F)(F)F | C | 336.4 |
| [NH-]C(=O)C(O)C(=O)OCC(F)(F)F | N | 341.8 |
| NC(=O)C([O-])C(=O)OCC(F)(F)F | O | 348.5 |